**Acidities of N#CCC(=O)Nc1cccc(F)c1, calculated (isolated molecules, 298.15 K, from a machine-learned potential, ±0.02 eV)**

ion formed,atom,deprotonation enthalpy (eV)
N#C[CH-]C(=O)Nc1cccc(F)c1,C,14.467
N#CCC(=O)[N-]c1cccc(F)c1,N,14.482